Reaction thermochemistry (computed, gas phase, 298.15 K, ±3 kJ/mol)

reaction: type, ΔH (kJ/mol), Gibbs energy of reaction (kJ/mol)
- NCN1CCC(C(=O)O)CC1=O + ClCl -> NC(Cl)N1CCC(C(=O)O)CC1=O + Cl: chlorination of a saturated carbon, -133.9, -132.4
- NCN1CCC(C(=O)O)CC1=O + CN -> CNC(=O)C1CCN(CN)C(=O)C1 + O: condensation of the acid with methylamine, -28.8, -28.2
- NCN1CCC(C(=O)O)CC1=O + C -> CC1CCN(CN)C(=O)C1 + O=CO: exchange of groups with methane, 32.9, 23.7
- NCN1CCC(C(=O)O)CC1=O -> NCN1CCCCC1=O + O=C=O: loss of carbon dioxide, -26.0, -71.9